## Vibrations, calculated (gas phase, harmonic)

### CCCNC(=O)CSC, C6H13NOS

Harmonic vibrations (cm^-1): 30, 50, 70, 94, 131, 173, 195, 239, 260, 292, 351, 420, 471, 537, 626, 659, 730, 764, 801, 855, 885, 891, 962, 979, 1013, 1020, 1107, 1135, 1172, 1190, 1256, 1274, 1291, 1323, 1360, 1384, 1402, 1422, 1446, 1476, 1484, 1489, 1494, 1510, 1516, 1567, 1742, 3032, 3041, 3043, 3054, 3068, 3081, 3105, 3118, 3126, 3128, 3132, 3150, 3600
Zero-point energy: 119.0 kcal/mol
Entropy at 298.15 K (vibrations below 60 cm^-1 counted as 60): 444.3 J/(mol K)
Rotational constants (GHz): 1.774, 0.912, 0.710

### CCCNC(=O)Cc1ccc(C#N)cc1, C12H14N2O

Harmonic vibrations (cm^-1): 18, 22, 45, 71, 76, 115, 141, 152, 235, 260, 263, 307, 338, 384, 407, 423, 444, 475, 501, 548, 555, 623, 656, 690, 724, 788, 792, 833, 846, 858, 880, 903, 935, 970, 975, 998, 1021, 1042, 1102, 1119, 1132, 1160, 1184, 1200, 1217, 1228, 1276, 1297, 1308, 1313, 1330, 1357, 1385, 1402, 1427, 1445, 1485, 1489, 1491, 1506, 1513, 1545, 1564, 1612, 1659, 1746, 2280, 3026, 3041, 3059, 3063, 3072, 3116, 3122, 3122, 3127, 3180, 3197, 3210, 3212, 3642
Zero-point energy: 150.5 kcal/mol
Entropy at 298.15 K (vibrations below 60 cm^-1 counted as 60): 511.2 J/(mol K)
Rotational constants (GHz): 1.069, 0.320, 0.288

### CCCNC(=O)Cc1ccc(Cl)cc1, C11H14ClNO

Harmonic vibrations (cm^-1): 12, 29, 42, 50, 74, 118, 149, 234, 247, 257, 296, 324, 360, 369, 415, 444, 461, 486, 520, 625, 644, 649, 688, 744, 771, 823, 846, 858, 866, 887, 942, 957, 966, 984, 1019, 1037, 1108, 1120, 1121, 1137, 1175, 1197, 1198, 1230, 1271, 1293, 1310, 1323, 1325, 1338, 1385, 1402, 1422, 1438, 1470, 1481, 1494, 1509, 1515, 1532, 1562, 1619, 1647, 1739, 3031, 3045, 3055, 3064, 3086, 3108, 3115, 3117, 3122, 3177, 3180, 3212, 3213, 3642
Zero-point energy: 145.4 kcal/mol
Entropy at 298.15 K (vibrations below 60 cm^-1 counted as 60): 504.1 J/(mol K)
Rotational constants (GHz): 1.021, 0.300, 0.259

### CCNC(=O)CC(=O)OC, C6H11NO3

Harmonic vibrations (cm^-1): 21, 45, 78, 98, 143, 162, 190, 225, 273, 323, 372, 385, 436, 533, 612, 675, 697, 755, 782, 900, 931, 946, 973, 1040, 1106, 1141, 1186, 1187, 1205, 1221, 1249, 1300, 1344, 1380, 1397, 1418, 1448, 1482, 1488, 1498, 1500, 1508, 1514, 1591, 1736, 1779, 3043, 3059, 3069, 3070, 3112, 3125, 3139, 3149, 3154, 3187, 3577
Zero-point energy: 110.0 kcal/mol
Entropy at 298.15 K (vibrations below 60 cm^-1 counted as 60): 442.6 J/(mol K)
Rotational constants (GHz): 2.756, 0.651, 0.574